Conformers, calculated (gas phase, atoms numbered as in the SMILES, hydrogens last, ±0.4 kJ/mol)

**CC(=O)NCS[C@@H]1SC[C@@H](F)N[C@H]([Si](C)(C)C)[C@@H]1NC(=O)CN**

conformer: shape, energy above the lowest (kJ/mol)
- 1: C1-C2-N4-C5 173°; C2-N4-C5-S6 -106°; N4-C5-S6-C7 -100°; C5-S6-C7-S8 -150°; N12-C13-Si14-C15 -62°; hydrogen bond N4-H···O21 1.86 Å; hydrogen bond N19-H···N23 2.13 Å, 0.00
- 2: C1-C2-N4-C5 12°; C2-N4-C5-S6 71°; N4-C5-S6-C7 48°; C5-S6-C7-S8 -178°; N12-C13-Si14-C15 -55°, 2.63
- 3: C1-C2-N4-C5 -171°; C2-N4-C5-S6 87°; N4-C5-S6-C7 82°; C5-S6-C7-S8 -67°; N12-C13-Si14-C15 73°, 6.72
- 4: C1-C2-N4-C5 -175°; C2-N4-C5-S6 89°; N4-C5-S6-C7 -179°; C5-S6-C7-S8 -124°; N12-C13-Si14-C15 67°; hydrogen bond N19-H···N23 2.13 Å; hydrogen bond N23-H···O3 2.09 Å, 9.99
- 5: C1-C2-N4-C5 172°; C2-N4-C5-S6 -95°; N4-C5-S6-C7 68°; C5-S6-C7-S8 -82°; N12-C13-Si14-C15 173°, 14.63

**COc1ccc(/C=C/C(=O)OC[C@@H]2CO2)cc1**

- 1: C1-O2-C3-C4 -179°; C5-C6-C7-C8 1°; C7-C8-C9-O10 1°; C8-C9-O11-C12 180°; C9-O11-C12-C13 79°, 0.00
- 2: C1-O2-C3-C4 180°; C5-C6-C7-C8 -180°; C7-C8-C9-O10 0°; C8-C9-O11-C12 -179°; C9-O11-C12-C13 85°, 0.92
- 3: C1-O2-C3-C4 -180°; C5-C6-C7-C8 -1°; C7-C8-C9-O10 0°; C8-C9-O11-C12 180°; C9-O11-C12-C13 178°, 0.98
- 4: C1-O2-C3-C4 178°; C5-C6-C7-C8 172°; C7-C8-C9-O10 -2°; C8-C9-O11-C12 -178°; C9-O11-C12-C13 -79°, 2.52

**CC[C@@H]1CCC[C@@H](S)O1**

- 1: C1-C2-C3-C4 -177°; C6-C7-S8-H23 -173°; C2 on C3 equatorial; S8 on C7 axial, 0.00
- 2: C1-C2-C3-C4 61°; C6-C7-S8-H23 -173°; C2 on C3 equatorial; S8 on C7 axial, 3.64
- 3: C1-C2-C3-C4 -64°; C6-C7-S8-H23 39°; C2 on C3 equatorial; S8 on C7 axial, 6.12
- 4: C1-C2-C3-C4 62°; C6-C7-S8-H23 38°; C2 on C3 equatorial; S8 on C7 axial, 7.64
- 5: C1-C2-C3-C4 178°; C6-C7-S8-H23 56°; C2 on C3 axial; S8 on C7 equatorial, 13.77

**CC[C@@H]1CCC[C@H](S)O1**

- 1: C1-C2-C3-C4 -177°; C6-C7-S8-H23 -54°; C2 on C3 equatorial; S8 on C7 equatorial, 0.00
- 2: C1-C2-C3-C4 -64°; C6-C7-S8-H23 -53°; C2 on C3 equatorial; S8 on C7 equatorial, 2.67
- 3: C1-C2-C3-C4 62°; C6-C7-S8-H23 -53°; C2 on C3 equatorial; S8 on C7 equatorial, 3.83
- 4: C1-C2-C3-C4 -177°; C6-C7-S8-H23 60°; C2 on C3 equatorial; S8 on C7 equatorial, 7.20
- 5: C1-C2-C3-C4 -64°; C6-C7-S8-H23 62°; C2 on C3 equatorial; S8 on C7 equatorial, 9.71